Conformers, calculated (isolated molecules, atoms numbered as in the SMILES, hydrogens last, ±0.4 kJ/mol)

C#Cc1cc(O[Si](C)(C)C)cc([P@@](C)CN(C)c2nnco2)n1:

conformer,shape,energy above the lowest (kJ/mol)
1,C4-C5-O6-Si7 176°; C5-O6-Si7-C8 -178°; C11-C12-P13-C14 155°; C12-P13-C15-N16 79°; P13-C15-N16-C17 66°,0.00
2,C4-C5-O6-Si7 -141°; C5-O6-Si7-C8 164°; C11-C12-P13-C14 153°; C12-P13-C15-N16 -40°; P13-C15-N16-C17 -73°,2.76
3,C4-C5-O6-Si7 151°; C5-O6-Si7-C8 -45°; C11-C12-P13-C14 0°; C12-P13-C15-N16 -53°; P13-C15-N16-C17 101°,14.01
4,C4-C5-O6-Si7 1°; C5-O6-Si7-C8 178°; C11-C12-P13-C14 14°; C12-P13-C15-N16 -59°; P13-C15-N16-C17 99°,16.83
5,C4-C5-O6-Si7 7°; C5-O6-Si7-C8 -66°; C11-C12-P13-C14 169°; C12-P13-C15-N16 -55°; P13-C15-N16-C17 97°,18.58

O=C(C[C@@H]1CO1)SCCCl:

conformer,shape,energy above the lowest (kJ/mol)
1,O1-C2-C3-C4 46°; C2-C3-C4-C5 148°; O1-C2-S7-C8 0°; C2-S7-C8-C9 -80°; S7-C8-C9-Cl10 -178°,0.00
2,O1-C2-C3-C4 58°; C2-C3-C4-C5 148°; O1-C2-S7-C8 0°; C2-S7-C8-C9 -79°; S7-C8-C9-Cl10 -178°,0.05
3,O1-C2-C3-C4 -67°; C2-C3-C4-C5 -91°; O1-C2-S7-C8 1°; C2-S7-C8-C9 77°; S7-C8-C9-Cl10 65°,1.46
4,O1-C2-C3-C4 5°; C2-C3-C4-C5 -94°; O1-C2-S7-C8 2°; C2-S7-C8-C9 -80°; S7-C8-C9-Cl10 -178°,1.86
5,O1-C2-C3-C4 63°; C2-C3-C4-C5 -89°; O1-C2-S7-C8 0°; C2-S7-C8-C9 -80°; S7-C8-C9-Cl10 -178°,2.10

O[C@@H](S)/C=C\Cc1ccccc1:

conformer,shape,energy above the lowest (kJ/mol)
1,H13-O1-C2-S3 46°; O1-C2-S3-H15 71°; O1-C2-C4-C5 146°; C4-C5-C6-C7 122°; C5-C6-C7-C8 108°,0.00
2,H13-O1-C2-S3 -55°; O1-C2-S3-H15 -55°; O1-C2-C4-C5 135°; C4-C5-C6-C7 117°; C5-C6-C7-C8 109°,0.29
3,H13-O1-C2-S3 50°; O1-C2-S3-H15 69°; O1-C2-C4-C5 166°; C4-C5-C6-C7 -51°; C5-C6-C7-C8 129°,2.82
4,H13-O1-C2-S3 47°; O1-C2-S3-H15 72°; O1-C2-C4-C5 -18°; C4-C5-C6-C7 -96°; C5-C6-C7-C8 95°,4.03

COC/N=C/C=C/C(=O)OC:

conformer,shape,energy above the lowest (kJ/mol)
1,C1-O2-C3-N4 85°; O2-C3-N4-C5 7°; N4-C5-C6-C7 -180°; C6-C7-C8-O9 0°; C7-C8-O10-C11 180°,0.00
2,C1-O2-C3-N4 180°; O2-C3-N4-C5 -1°; N4-C5-C6-C7 180°; C6-C7-C8-O9 -1°; C7-C8-O10-C11 -180°,0.09
3,C1-O2-C3-N4 180°; O2-C3-N4-C5 0°; N4-C5-C6-C7 -180°; C6-C7-C8-O9 -180°; C7-C8-O10-C11 -180°,1.54
4,C1-O2-C3-N4 69°; O2-C3-N4-C5 130°; N4-C5-C6-C7 -179°; C6-C7-C8-O9 180°; C7-C8-O10-C11 180°,6.20